**Proton affinities (computed, gas phase, 298.15 K, ±0.5 kcal/mol)**

**Cc1cnccc1Br**

ion formed: atom; proton affinity (kcal/mol)
- Cc1c[nH+]ccc1Br: N; 222.5

**Cc1cnccc1C#N**

- Cc1c[nH+]ccc1C#N: N; 214.0
- Cc1cnccc1C#[NH+]: N; 187.3

**Cc1cnccc1C=O**

- Cc1c[nH+]ccc1C=O: N; 218.9
- Cc1cnccc1C=[OH+]: O; 191.0